## Calculated bonds broken and formed (gas phase, 298.15 K, bond dissociation enthalpies in kJ/mol, from a machine-learned potential, ±2 kJ/mol)

NCN1CCC(CO)CC1 + CCl -> CC1CCN(CN)CC1 + OCCl: ΔH -12 kJ/mol
  broken: C-C in NCN1CCC(CO)CC1 361, C-Cl in CCl 350
  formed: C-C in CC1CCN(CN)CC1 375, C-Cl in OCCl 348

NCN1CCC(Cl)CC1 + O -> NO + CN1CCC(Cl)CC1: ΔH 178 kJ/mol
  broken: N-C in NCN1CCC(Cl)CC1 337, O-H in O 496
  formed: N-O in NO 266, C-H in CN1CCC(Cl)CC1 389